Bond dissociation enthalpies, calculated (gas phase, 298.15 K, ±2 kJ/mol):

CN(C)Cn1ccnn1:

| bond | radicals formed | bond dissociation enthalpy (kJ/mol) |
| --- | --- | --- |
| C-N | C[N]C + [CH2]n1ccnn1 | 325 |
| C-N | [CH3] + C[N]Cn1ccnn1 | 340 |
| C-N | [CH2]N(C)C + C1=CN=N[N]1 | 379 |
| C-H | CN(C)[CH]n1ccnn1 + [H] | 392 |
| C-H | [CH2]N(C)Cn1ccnn1 + [H] | 394 |
| C-H | CN(C)Cn1c[c]nn1 + [H] | 499 |
| C-H | CN(C)Cn1[c]cnn1 + [H] | 505 |

CN(C)c1cc[nH]c1:

| bond | radicals formed | bond dissociation enthalpy (kJ/mol) |
| --- | --- | --- |
| C-N | [CH3] + C[N]c1cc[nH]c1 | 279 |
| N-H | CN(C)C1=C[N]C=C1 + [H] | 349 |
| C-H | [CH2]N(C)c1cc[nH]c1 + [H] | 381 |
| C-N | C[N]C + [c]1cc[nH]c1 | 413 |
| C-H | CN(C)c1[c][nH]cc1 + [H] | 467 |
| C-H | CN(C)c1[c]c[nH]c1 + [H] | 498 |
| C-H | CN(C)c1c[c][nH]c1 + [H] | 499 |

CN(C)c1ccnnc1:

| bond | radicals formed | bond dissociation enthalpy (kJ/mol) |
| --- | --- | --- |
| C-N | [CH3] + C[N]c1ccnnc1 | 313 |
| C-H | [CH2]N(C)c1ccnnc1 + [H] | 380 |
| C-N | C[N]C + [c]1ccnnc1 | 404 |
| C-H | CN(C)c1[c]nncc1 + [H] | 440 |
| C-H | CN(C)c1c[c]nnc1 + [H] | 454 |
| C-H | CN(C)c1[c]cnnc1 + [H] | 462 |